**Reaction thermochemistry, computed (gas phase, 298.15 K, machine-learned potential, ±0.03 eV)**

{"reaction": "FC(F)(F)c1ccnc(Br)n1 + Cl → FC(F)(F)c1ccnc(Cl)n1 + Br", "type": "exchange of bromine for chlorine", "delta_h_ev": 0.004, "gibbs_energy_of_reaction_ev": 0.003}
{"reaction": "FC(F)(F)c1ccnc(Br)n1 + ClCl → FC(F)(F)c1cc(Cl)nc(Br)n1 + Cl", "type": "chlorination of the aromatic ring", "delta_h_ev": -1.271, "gibbs_energy_of_reaction_ev": -1.247}
{"reaction": "FC(F)(F)c1ccncn1 + O[N+](=O)[O-] → O=[N+]([O-])c1cncnc1C(F)(F)F + O", "type": "nitration of the aromatic ring with nitric acid", "delta_h_ev": -0.774, "gibbs_energy_of_reaction_ev": -0.707}
{"reaction": "FC(F)(F)c1nccc(C2CC2)n1 + ClCl → FC(F)(F)c1nccc(C2CC2Cl)n1 + Cl", "type": "chlorination of a saturated carbon", "delta_h_ev": -1.191, "gibbs_energy_of_reaction_ev": -1.166}
{"reaction": "FC(F)(F)c1nccc(C2CC2)n1 + [H][H] → CCCc1ccnc(C(F)(F)F)n1", "type": "opening of the three-membered ring with hydrogen", "delta_h_ev": -1.455, "gibbs_energy_of_reaction_ev": -1.130}